# Computed bonds broken and formed (isolated molecules, 298.15 K, bond dissociation enthalpies in kJ/mol, machine-learned potential, ±1.8 kJ/mol)

C=C=CCO + chlorine, ClCl → C=C=CCl + OCCl; broken C-C in C=C=CCO 319.8, Cl-Cl in chlorine, ClCl 242.0; formed C-Cl in C=C=CCl 296.7, C-Cl in OCCl 348.1; ΔH 561.8 - 644.8 = -83.0 kJ/mol